Bond dissociation enthalpy by substituent, computed (isolated molecules, 298.15 K, ±0.02 eV)

substituent: molecule, product, bond dissociation enthalpy (eV)
- hydroxymethyl: CCOC(=O)NCCO, CCOC(=O)[N]CCO + [H], 4.657
- chloro: CCOC(=O)NCCl, CCOC(=O)[N]CCl + [H], 4.775
- bromo: CCOC(=O)NCBr, CCOC(=O)[N]CBr + [H], 4.745
- acetamido: CCOC(=O)NCNC(C)=O, CCOC(=O)[N]CNC(C)=O + [H], 4.818
- benzyl: CCOC(=O)NCCc1ccccc1, CCOC(=O)[N]CCc1ccccc1 + [H], 4.720
- methylthio: CCOC(=O)NCSC, CCOC(=O)[N]CSC + [H], 4.688
- nitro: CCOC(=O)NC[N+](=O)[O-], CCOC(=O)[N]C[N+](=O)[O-] + [H], 4.840
- carboxy: CCOC(=O)NCC(=O)O, CCOC(=O)[N]CC(=O)O + [H], 4.783

- acetoxy: CC(=O)Oc1cccc(CO)c1, CC(=O)Oc1cc[c]c(CO)c1 + [H], 4.905
- methyl: Cc1cccc(CO)c1, Cc1cc[c]c(CO)c1 + [H], 4.907
- trifluoromethyl: OCc1cccc(C(F)(F)F)c1, OCc1[c]ccc(C(F)(F)F)c1 + [H], 4.900
- bromo: OCc1cccc(Br)c1, OCc1[c]ccc(Br)c1 + [H], 4.912
- azidocarbonyl: [N-]=[N+]=NC(=O)c1cccc(CO)c1, [N-]=[N+]=NC(=O)c1cc[c]c(CO)c1 + [H], 4.916
- cyano: N#Cc1cccc(CO)c1, N#Cc1cc[c]c(CO)c1 + [H], 4.901
- dimethylphosphoryl: CP(C)(=O)c1cccc(CO)c1, CP(C)(=O)c1cc[c]c(CO)c1 + [H], 4.886
- phosphono: O=P(O)(O)c1cccc(CO)c1, O=P(O)(O)c1cc[c]c(CO)c1 + [H], 4.924

- bromo: Nc1cocc1Br, Nc1co[c]c1Br + [H], 5.248
- tert-butyl: CC(C)(C)c1cocc1N, CC(C)(C)c1[c]occ1N + [H], 5.152
- hydroxymethyl: Nc1cocc1CO, Nc1co[c]c1CO + [H], 5.170
- chloro: Nc1cocc1Cl, Nc1co[c]c1Cl + [H], 5.250
- vinyl: C=Cc1cocc1N, C=Cc1[c]occ1N + [H], 5.177
- amino: Nc1cocc1N, Nc1[c]occ1N + [H], 5.193
- methoxycarbonyl: COC(=O)c1cocc1N, COC(=O)c1[c]occ1N + [H], 5.204
- methoxy: COc1cocc1N, COc1[c]occ1N + [H], 5.214